Electron affinities of radicals, calculated (gas phase, 298.15 K, ±0.02 eV):

radical,anion,electron affinity (eV)
CC(Cl)CC[NH],CC(Cl)CC[NH-],1.066
CC(=O)OCOC(=O)[C](N)C1CC1,CC(=O)OCOC(=O)[C-](N)C1CC1,1.354
CC(=O)OCOC(=O)C([NH])C1CC1,CC(=O)OCOC(=O)C([NH-])C1CC1,1.367
NC(=O)[C]1CCC(=O)O1,NC(=O)[C-]1CCC(=O)O1,1.594
Cc1ccc([CH]C(N)=O)cc1,Cc1ccc([CH-]C(N)=O)cc1,1.780
NC(=O)C1C[CH]C(=O)O1,NC(=O)C1C[CH-]C(=O)O1,2.138
[CH2]C(=O)NC(C=C)SC=C[Si](C)(C)C,C=CC(NC([CH2-])=O)SC=C[Si](C)(C)C,2.146
CC(=O)[CH]CCO,CC(=O)[CH-]CCO,2.203
[CH2]C(=O)OCOC(=O)C(N)C1CC1,[CH2-]C(=O)OCOC(=O)C(N)C1CC1,2.249
[CH2]C(=O)c1cccc(C=Cc2ccncc2)c1,[CH2-]C(=O)c1cccc(C=Cc2ccncc2)c1,2.322
[CH2]C(=O)CCCO,[CH2-]C(=O)CCCO,2.420
C=CC([CH]C(=O)O)OC=N,C=CC([CH-]C(=O)O)OC=N,2.473
O=C[C](C=CC1CC1)C(F)(F)F,O=C[C-](C=CC1CC1)C(F)(F)F,2.481
CP(C)C(C[O])CC(F)F,CP(C)C(C[O-])CC(F)F,2.505
[O]C(=Cc1ccccc1)C[N+](=O)[O-],O=[N+]([O-])CC([O-])=Cc1ccccc1,2.668
Cc1ccc(CC([NH])=O)cc1,Cc1ccc(CC([NH-])=O)cc1,2.963
CSc1cccc2c1[N]C(C(N)=O)=C2,CSc1cccc2cc(C(N)=O)[n-]c12,3.034
C=CC([N]C(C)=O)SC=C[Si](C)(C)C,C=CC([N-]C(C)=O)SC=C[Si](C)(C)C,3.188
CSc1cccc2cc(C([NH])=O)[nH]c12,CSc1cccc2cc(C([NH-])=O)[nH]c12,3.365
[NH]C(=O)C1CCC(=O)O1,[NH-]C(=O)C1CCC(=O)O1,3.481
C=CC(CC([O])=O)OC=N,C=CC(CC(=O)[O-])OC=N,3.738